Electron affinities of radicals (computed, isolated molecules, 298.15 K, machine-learned potential, ±3 kJ/mol):

radical: anion | electron affinity (kJ/mol)
NC(=O)Oc1cc([N+](=O)[O-])nnc1C(=O)[CH]O: NC(=O)Oc1cc([N+](=O)[O-])nnc1C(=O)[CH-]O | 270.6
NC(=O)Oc1cc([N+](=O)[O-])nnc1C(=O)C[O]: NC(=O)Oc1cc([N+](=O)[O-])nnc1C(=O)C[O-] | 305.9